Calculated bond lengths and angles (gas phase, atoms numbered as in the SMILES, hydrogens last)

COCCC(=O)C[C@H](O)C(C)=O:

| bond | length (Å) |
| --- | --- |
| C1-O2 | 1.412 |
| O2-C3 | 1.413 |
| C3-C4 | 1.517 |
| C4-C5 | 1.516 |
| C5=O6 | 1.213 |
| C5-C7 | 1.507 |
| C7-C8 | 1.526 |
| C8-O9 | 1.404 |
| C8-C10 | 1.524 |
| C10-C11 | 1.498 |
| C10=O12 | 1.214 |

| angle | value (degrees) |
| --- | --- |
| C1-O2-C3 | 111.7 |
| O2-C3-C4 | 107.7 |
| C3-C4-C5 | 108.9 |
| C4-C5-O6 | 120.4 |
| C4-C5-C7 | 116.6 |
| O6-C5-C7 | 123.0 |
| C5-C7-C8 | 115.4 |
| C7-C8-O9 | 109.4 |
| C7-C8-C10 | 112.0 |
| O9-C8-C10 | 109.5 |
| C8-C10-C11 | 118.8 |
| C8-C10-O12 | 118.6 |
| C11-C10-O12 | 122.6 |

COCCC(=O)C[C@H](O)C(F)F:

| bond | length (Å) |
| --- | --- |
| C1-O2 | 1.414 |
| O2-C3 | 1.420 |
| C3-C4 | 1.512 |
| C4-C5 | 1.522 |
| C5=O6 | 1.212 |
| C5-C7 | 1.511 |
| C7-C8 | 1.538 |
| C8-O9 | 1.405 |
| C8-C10 | 1.520 |
| C10-F11 | 1.355 |
| C10-F12 | 1.359 |

| angle | value (degrees) |
| --- | --- |
| C1-O2-C3 | 112.5 |
| O2-C3-C4 | 107.1 |
| C3-C4-C5 | 109.9 |
| C4-C5-O6 | 120.1 |
| C4-C5-C7 | 118.4 |
| O6-C5-C7 | 121.5 |
| C5-C7-C8 | 112.1 |
| C7-C8-O9 | 113.3 |
| C7-C8-C10 | 111.2 |
| O9-C8-C10 | 110.9 |
| C8-C10-F11 | 109.7 |
| C8-C10-F12 | 109.3 |
| F11-C10-F12 | 107.2 |